**Computed tautomeric equilibria (gas phase, 298.15 K, ±0.02 eV)**

tautomer A: tautomer B; ΔH (A to B) (eV); ΔG (A to B) (eV)
CS(=O)(=O)CNC(O)=C(N)Cl: CS(=O)(=O)CNC(=O)C(N)Cl; -0.923; -0.948
CS(=O)(=O)CNC(O)C(=N)Cl: CS(=O)(=O)CNC(=O)C(N)Cl; -0.940; -0.974
CS(=O)(=O)CN=C(O)C(N)Cl: CS(=O)(=O)CNC(=O)C(N)Cl; -0.491; -0.525
CS(=O)(=O)CNC(O)=C(N)N: CS(=O)(=O)CNC(=O)C(N)N; -0.998; -1.016
CS(=O)(=O)CNC(O)C(=N)N: CS(=O)(=O)CNC(=O)C(N)N; -0.505; -0.534
CS(=O)(=O)CN=C(O)C(N)N: CS(=O)(=O)CNC(=O)C(N)N; -0.579; -0.585